Calculated heats of reaction (gas phase, 298.15 K, machine-learned potential, ±0.6 kcal/mol)

reaction	type	ΔH (kcal/mol)
NC(=O)C1CCCC(C=O)C1 + chlorine (ClCl) -> NC(=O)C1CCC(Cl)C(C=O)C1 + hydrogen chloride (Cl)	chlorination of a saturated carbon	-30.2
NC(=O)C1CCCC(C=O)C1 + water (O) -> ammonia (N) + O=CC1CCCC(C(=O)O)C1	hydrolysis of the C(=O)-N bond	1.4
NC(=O)C1CCCC(C=O)C1 + methane (C) -> formaldehyde (C=O) + CC1CCCC(C(N)=O)C1	exchange of groups with methane	10.6
NC(=O)C1CCCC(C=O)C1 + water (O) -> NC(=O)C1CCCC(C(O)O)C1	hydration of the carbonyl group	-6.7
NC(=O)C1CCCC(CO)C1 -> NC(=O)C1CCCC(C=O)C1 + hydrogen ([H][H])	loss of hydrogen from the alcohol	16.5
NC(=O)C1CCCC(CO)C1 + methane (C) -> CC1CCCC(CO)C1 + formamide (NC=O)	exchange of groups with methane	8.1
NC(=O)C1CCCC(CO)C1 + chlorine (ClCl) -> NC(=O)C1CC(Cl)CC(CO)C1 + hydrogen chloride (Cl)	chlorination of a saturated carbon	-32.2
NC(=O)C1CCCC(CO)C1 + chlorine (ClCl) -> NC(=O)C1CC(CO)CCC1Cl + hydrogen chloride (Cl)	chlorination of a saturated carbon	-31.1
NC(=O)C1CCCC(F)C1 + chlorine (ClCl) -> NC(=O)C1CCC(Cl)C(F)C1 + hydrogen chloride (Cl)	chlorination of a saturated carbon	-29.5
NC(=O)C1CCCC(F)C1 + chlorine (ClCl) -> NC(=O)C1CCCC(F)C1Cl + hydrogen chloride (Cl)	chlorination of a saturated carbon	-29.7
NC(=O)C1CCCC(F)C1 + water (O) -> ammonia (N) + O=C(O)C1CCCC(F)C1	hydrolysis of the C(=O)-N bond	0.9
NC(=O)C1CCCC(F)C1 + methane (C) -> CC1CCCC(F)C1 + formamide (NC=O)	exchange of groups with methane	8.2
NC(=O)C1CCCC(N)C1 + chlorine (ClCl) -> NC(=O)C1(Cl)CCCC(N)C1 + hydrogen chloride (Cl)	chlorination of a saturated carbon	-32.1
NC(=O)C1CCCC(N)C1 + chlorine (ClCl) -> NC(=O)C1CCCC(N)C1Cl + hydrogen chloride (Cl)	chlorination of a saturated carbon	-33.0
NC(=O)C1CCCC(N)C1 + methane (C) -> CC1CCCC(N)C1 + formamide (NC=O)	exchange of groups with methane	7.7
NC(=O)C1CCCC(N)C1 + water (O) -> ammonia (N) + NC1CCCC(C(=O)O)C1	hydrolysis of the C(=O)-N bond	0.4
NC(=O)C1CCCC(O)C1 + chlorine (ClCl) -> NC(=O)C1(Cl)CCCC(O)C1 + hydrogen chloride (Cl)	chlorination of a saturated carbon	-30.8
NC(=O)C1CCCC(O)C1 + methane (C) -> CC1CCCC(O)C1 + formamide (NC=O)	exchange of groups with methane	8.7
NC(=O)C1CCCC(O)C1 + chlorine (ClCl) -> NC(=O)C1CCCC(O)C1Cl + hydrogen chloride (Cl)	chlorination of a saturated carbon	-32.4
NC(=O)C1CCCC(O)C1 -> NC(=O)C1CCCC(=O)C1 + hydrogen ([H][H])	loss of hydrogen from the alcohol	15.7
NC(=O)C1CCCC(OO)C1 + methane (C) -> CC1CCCC(OO)C1 + formamide (NC=O)	exchange of groups with methane	8.3
NC(=O)C1CCCC(OO)C1 -> NC(=O)C1CCCC(=O)C1 + water (O)	loss of water from the hydroperoxide	-60.2
NC(=O)C1CCCC(OO)C1 + chlorine (ClCl) -> NC(=O)C1CCCC(Cl)(OO)C1 + hydrogen chloride (Cl)	chlorination of a saturated carbon	-36.2
NC(=O)C1CCCC(OO)C1 + chlorine (ClCl) -> NC(=O)C1CCCC(OO)C1Cl + hydrogen chloride (Cl)	chlorination of a saturated carbon	-30.2
NC1CCCC(Br)C1 -> NC1CC=CCC1 + hydrogen bromide (Br)	loss of hydrogen bromide	18.1
NC1CCCC(Br)C1 + chlorine (ClCl) -> NC1CCC(Cl)C(Br)C1 + hydrogen chloride (Cl)	chlorination of a saturated carbon	-30.5
NC1CCCC(Br)C1 + hydrogen chloride (Cl) -> NC1CCCC(Cl)C1 + hydrogen bromide (Br)	exchange of bromine for chlorine	1.9
NC1CCCC(Br)C1 + ammonia (N) -> NC1CCCC(N)C1 + hydrogen bromide (Br)	exchange of bromine for amino	5.6
NC1CCCC(C=O)C1 + methylamine (CN) -> CN=CC1CCCC(N)C1 + water (O)	imine formation with methylamine	-4.9
NC1CCCC(C=O)C1 + hydroxylamine (NO) -> NC1CCCC(C=NO)C1 + water (O)	oxime formation	-13.1
NC1CCCC(C=O)C1 + water (O) -> NC1CCCC(C(O)O)C1	hydration of the carbonyl group	-7.2
NC1CCCC(C=O)C1 + chlorine (ClCl) -> NC1CCC(Cl)C(C=O)C1 + hydrogen chloride (Cl)	chlorination of a saturated carbon	-31.7
NC1CCCC(CO)C1 -> C=C1CCCC(N)C1 + water (O)	loss of water	6.7
NC1CCCC(CO)C1 -> NC1CCCC(C=O)C1 + hydrogen ([H][H])	loss of hydrogen from the alcohol	17.0
NC1CCCC(CO)C1 + chlorine (ClCl) -> NC1CCCC(Cl)(CO)C1 + hydrogen chloride (Cl)	chlorination of a saturated carbon	-35.0
NC1CCCC(CO)C1 + chlorine (ClCl) -> NC1CC(Cl)CC(CO)C1 + hydrogen chloride (Cl)	chlorination of a saturated carbon	-31.8
NC1CCCC(Cl)C1 + water (O) -> NC1CCCC(O)C1 + hydrogen chloride (Cl)	exchange of chlorine for hydroxyl	4.0
NC1CCCC(Cl)C1 -> NC1CC=CCC1 + hydrogen chloride (Cl)	loss of hydrogen chloride	16.2
NC1CCCC(Cl)C1 -> NC1C=CCCC1 + hydrogen chloride (Cl)	loss of hydrogen chloride	17.2
NC1CCCC(Cl)C1 + chlorine (ClCl) -> NC1CC(Cl)CCC1Cl + hydrogen chloride (Cl)	chlorination of a saturated carbon	-32.2
NC1CCCC(N)C1 + chlorine (ClCl) -> NC1CC(N)CC(Cl)C1 + hydrogen chloride (Cl)	chlorination of a saturated carbon	-31.6
NC1CCCC(N)C1 + chlorine (ClCl) -> NC1CCCC(N)(Cl)C1 + hydrogen chloride (Cl)	chlorination of a saturated carbon	-37.8
NC1CCCC(O[N+](=O)[O-])C1 + chlorine (ClCl) -> NC1CCCC(Cl)(O[N+](=O)[O-])C1 + hydrogen chloride (Cl)	chlorination of a saturated carbon	-27.9
NC1CCCC(O[N+](=O)[O-])C1 + water (O) -> NC1CCCC(O)C1 + nitric acid (O[N+](=O)[O-])	hydrolysis of the nitrate	4.5
NC1CCCC(O[N+](=O)[O-])C1 + chlorine (ClCl) -> NC1(Cl)CCCC(O[N+](=O)[O-])C1 + hydrogen chloride (Cl)	chlorination of a saturated carbon	-36.9